# Reaction energies, calculated (isolated molecules, 298.15 K, ±0.7 kcal/mol)

reaction,type,heat of reaction (kcal/mol)
O=C(O)C(O)C(=O)OCC(F)(F)F + water (O) → O=C(O)C(O)C(=O)O + OCC(F)(F)F,hydrolysis of the C(=O)-O bond,-2.0
O=C(O)C(O)C(=O)OCC(F)(F)F + methanol (CO) → COC(=O)C(O)C(=O)OCC(F)(F)F + water (O),esterification with methanol,-5.7
O=C(O)C(O)C(=O)OCC(F)(F)F + chlorine (ClCl) → O=C(O)C(O)(Cl)C(=O)OCC(F)(F)F + hydrogen chloride (Cl),chlorination of a saturated carbon,-24.2
O=C(O)C(O)C(=O)OCC(F)(F)F → O=C(CO)OCC(F)(F)F + carbon dioxide (O=C=O),loss of carbon dioxide,-9.8
O=C(O)C(O)C(=O)OCC(F)(F)F + chlorine (ClCl) → O=C(O)C(O)C(=O)OC(Cl)C(F)(F)F + hydrogen chloride (Cl),chlorination of a saturated carbon,-24.5
O=C(O)C(O)C(=O)OCC(F)(F)F → O=C(O)C(=O)C(=O)OCC(F)(F)F + hydrogen ([H][H]),loss of hydrogen from the alcohol,28.8
O=C(O)C(O)C(=O)OCC(F)(F)F + methane (C) → acetic acid (CC(=O)O) + O=C(CO)OCC(F)(F)F,exchange of groups with methane,-0.7
O=C(O)C(O)C(=O)OCC(F)(F)F + methylamine (CN) → CNC(=O)C(O)C(=O)OCC(F)(F)F + water (O),condensation of the acid with methylamine,-11.7
O=C(CBr)Oc1ccccc1 + chlorine (ClCl) → O=C(CBr)Oc1ccc(Cl)cc1 + hydrogen chloride (Cl),chlorination of the aromatic ring,-28.7
O=C(CBr)Oc1ccccc1 + water (O) → O=C(O)CBr + phenol (Oc1ccccc1),hydrolysis of the C(=O)-O bond,-1.3
O=C(CBr)Oc1ccccc1 + nitric acid (O[N+](=O)[O-]) → O=C(CBr)Oc1ccc([N+](=O)[O-])cc1 + water (O),nitration of the aromatic ring with nitric acid,-29.8
O=C(CBr)Oc1ccccc1 + methane (C) → bromoethane (CCBr) + O=COc1ccccc1,exchange of groups with methane,4.6
O=C(CBr)Oc1ccccc1 + methane (C) → bromomethane (CBr) + phenyl acetate (CC(=O)Oc1ccccc1),exchange of groups with methane,-1.2
O=C(CBr)Oc1ccccc1 + chlorine (ClCl) → O=C(CBr)Oc1cccc(Cl)c1 + hydrogen chloride (Cl),chlorination of the aromatic ring,-28.7
O=C(CBr)Oc1ccccc1 + chlorine (ClCl) → O=C(Oc1ccccc1)C(Cl)Br + hydrogen chloride (Cl),chlorination of a saturated carbon,-23.1
O=C(CBr)Oc1ccccc1 + nitric acid (O[N+](=O)[O-]) → O=C(CBr)Oc1ccccc1[N+](=O)[O-] + water (O),nitration of the aromatic ring with nitric acid,-26.1
CCCC=Cc1cccc(Br)c1 + hydrogen chloride (Cl) → CCCC(Cl)Cc1cccc(Br)c1,addition of hydrogen chloride to the C=C bond,-13.8
CCCC=Cc1cccc(Br)c1 + nitric acid (O[N+](=O)[O-]) → CCCC=Cc1cc(Br)cc([N+](=O)[O-])c1 + water (O),nitration of the aromatic ring with nitric acid,-29.4
CCCC=Cc1cccc(Br)c1 + bromine (BrBr) → CCCC(Br)C(Br)c1cccc(Br)c1,addition of bromine to the C=C bond,-26.0
CCCC=Cc1cccc(Br)c1 + chlorine (ClCl) → CCC(Cl)C=Cc1cccc(Br)c1 + hydrogen chloride (Cl),chlorination of a saturated carbon,-30.9
CCCC=Cc1cccc(Br)c1 + chlorine (ClCl) → CC(Cl)CC=Cc1cccc(Br)c1 + hydrogen chloride (Cl),chlorination of a saturated carbon,-31.8
CCCC=Cc1cccc(Br)c1 + water (O) → CCCCC(O)c1cccc(Br)c1,addition of water to the C=C bond,-7.5
CCCC=Cc1cccc(Br)c1 + hydrogen chloride (Cl) → CCCCC(Cl)c1cccc(Br)c1,addition of hydrogen chloride to the C=C bond,-12.0
CCCC=Cc1cccc(Br)c1 + hydrogen bromide (Br) → CCCC(Br)Cc1cccc(Br)c1,addition of hydrogen bromide to the C=C bond,-15.7